Vibrations, computed (isolated molecules, harmonic)

C=CC[C@@H](C=C)OC/C=C/C(F)F, C10H14F2O:

Frequencies (harmonic, cm-1): 15, 27, 44, 72, 79, 93, 110, 142, 192, 214, 266, 290, 338, 374, 405, 408, 454, 501, 504, 565, 622, 666, 704, 818, 848, 935, 939, 954, 959, 979, 997, 1018, 1024, 1030, 1052, 1083, 1086, 1129, 1149, 1161, 1172, 1187, 1255, 1272, 1296, 1310, 1316, 1319, 1326, 1365, 1374, 1383, 1395, 1433, 1457, 1466, 1480, 1499, 1690, 1694, 1735, 3014, 3031, 3036, 3092, 3098, 3104, 3138, 3141, 3150, 3153, 3173, 3174, 3234, 3234
Zero-point energy: 139.3 kcal/mol
Entropy at 298.15 K (vibrations below 60 cm^-1 counted as 60): 511.0 J/(mol K)
Rotational constants (GHz): 0.995, 0.368, 0.334

C[P@@](COc1ncc[nH]1)[C@@H]1c2cnccc2CC[C@@H]1B(O)O, C14H19BN3O3P:

Frequencies (harmonic, cm-1): 15, 40, 52, 61, 62, 92, 104, 107, 130, 149, 170, 185, 193, 217, 230, 241, 263, 287, 315, 318, 367, 411, 429, 446, 468, 481, 489, 499, 515, 540, 591, 593, 631, 649, 659, 687, 698, 715, 731, 738, 747, 766, 774, 810, 825, 847, 857, 869, 904, 918, 928, 935, 941, 951, 988, 1000, 1010, 1021, 1037, 1044, 1063, 1073, 1095, 1120, 1134, 1160, 1171, 1190, 1199, 1211, 1224, 1252, 1270, 1272, 1274, 1287, 1299, 1314, 1320, 1336, 1349, 1368, 1384, 1393, 1405, 1424, 1444, 1468, 1476, 1477, 1481, 1510, 1521, 1524, 1555, 1606, 1608, 1640, 2974, 3015, 3024, 3040, 3045, 3052, 3053, 3073, 3110, 3127, 3138, 3149, 3169, 3188, 3263, 3290, 3654, 3852, 3889
Zero-point energy: 206.9 kcal/mol
Entropy at 298.15 K (vibrations below 60 cm^-1 counted as 60): 623.3 J/(mol K)
Rotational constants (GHz): 0.495, 0.199, 0.187

C[P@@](COc1ncc[nH]1)[C@H]1c2cnccc2CC[C@@H]1B(O)O, C14H19BN3O3P:

Frequencies (harmonic, cm-1): 18, 27, 57, 64, 81, 87, 108, 120, 136, 146, 168, 197, 209, 218, 239, 262, 278, 297, 309, 313, 357, 379, 424, 452, 478, 508, 527, 537, 552, 576, 599, 631, 659, 660, 687, 697, 703, 710, 742, 749, 775, 788, 818, 843, 846, 858, 866, 875, 900, 909, 923, 932, 944, 952, 988, 990, 1009, 1039, 1048, 1068, 1077, 1098, 1105, 1140, 1144, 1157, 1165, 1198, 1201, 1212, 1225, 1246, 1261, 1264, 1274, 1287, 1289, 1322, 1335, 1343, 1358, 1370, 1384, 1390, 1391, 1444, 1450, 1468, 1476, 1486, 1491, 1500, 1515, 1525, 1557, 1611, 1614, 1641, 3002, 3023, 3025, 3026, 3028, 3037, 3085, 3089, 3096, 3109, 3136, 3148, 3169, 3187, 3271, 3295, 3535, 3686, 3850
Zero-point energy: 207.5 kcal/mol
Entropy at 298.15 K (vibrations below 60 cm^-1 counted as 60): 615.5 J/(mol K)
Rotational constants (GHz): 0.451, 0.190, 0.170

C[P@@](COc1ncc[nH]1)[C@H]1c2cnccc2CC[C@H]1B(O)O, C14H19BN3O3P:

Frequencies (harmonic, cm-1): 15, 30, 40, 51, 74, 78, 90, 116, 132, 158, 170, 190, 197, 211, 237, 269, 282, 294, 301, 308, 325, 363, 439, 464, 472, 484, 489, 507, 544, 582, 591, 633, 642, 662, 680, 690, 696, 717, 728, 740, 754, 768, 790, 810, 844, 863, 863, 868, 909, 918, 926, 934, 942, 952, 991, 1000, 1024, 1028, 1044, 1056, 1073, 1087, 1111, 1119, 1134, 1160, 1170, 1188, 1199, 1214, 1223, 1236, 1253, 1270, 1274, 1283, 1293, 1309, 1320, 1332, 1349, 1371, 1381, 1393, 1407, 1417, 1444, 1468, 1470, 1477, 1491, 1505, 1525, 1530, 1554, 1607, 1613, 1638, 2952, 3012, 3022, 3033, 3034, 3044, 3069, 3103, 3104, 3123, 3129, 3135, 3169, 3186, 3268, 3294, 3670, 3750, 3854
Zero-point energy: 207.0 kcal/mol
Entropy at 298.15 K (vibrations below 60 cm^-1 counted as 60): 624.2 J/(mol K)
Rotational constants (GHz): 0.382, 0.180, 0.142